# Computed heats of reaction (isolated molecules, 298.15 K, machine-learned potential, ±3 kJ/mol)

reaction                                                                                            ΔH (kJ/mol)  Gibbs energy of reaction (kJ/mol)  log10 K
O=C(C=C(O)C(F)F)Cc1ccco1 + methane (C) ⇌ CC(=O)C=C(O)C(F)F + 2-methylfuran (Cc1ccco1)               4            -9                                 1.5
O=C(C=C(O)C(F)F)Cc1ccco1 + chlorine (ClCl) ⇌ O=C(C=C(O)C(F)F)C(Cl)c1ccco1 + hydrogen chloride (Cl)  -104         -101                               17.7
O=C(C=C(O)C1CC1)CCl + hydrogen ([H][H]) ⇌ CC(C)C(O)=CC(=O)CCl                                       -154         -121                               21.2
O=C(C=C(O)C1CC1)CCl + hydrogen cyanide (C#N) ⇌ N#CC(O)(C=C(O)C1CC1)CCl                              3            49                                 -8.6
O=C(C=C(O)C1CC1)CO + water (O) ⇌ OCC(O)(O)C=C(O)C1CC1                                               16           64                                 -11.3
O=C(C=C(O)C1CC1)CO ⇌ O=CC(=O)C=C(O)C1CC1 + hydrogen ([H][H])                                        94           58                                 -10.1